Geometry, calculated (gas phase, Å, at the energy minimum):

28
C9H16O2S
H 0.645 1.332 1.825
H 3.042 1.519 -2.796
H -1.674 1.846 1.085
H -1.217 0.798 -1.390
C 2.060 1.130 -2.536
H 1.313 1.916 -2.602
H -1.633 -1.541 -0.703
C -1.727 -1.556 0.386
C 0.587 -0.091 -0.504
S 2.199 0.575 -0.862
H -3.145 0.065 0.240
H -0.386 0.198 2.720
C -2.287 -0.212 0.856
H -0.100 1.968 -0.680
H 1.810 0.285 -3.171
C -0.061 0.508 1.726
C -0.361 -1.863 1.002
O 2.428 1.726 -0.033
H -2.431 -2.358 0.614
H -0.480 -2.144 2.051
C -1.226 0.891 0.813
H 1.564 -0.911 1.285
C -0.534 0.975 -0.559
C 0.566 -0.645 0.940
H -2.648 -0.301 1.884
H 0.098 -2.711 0.491
O 3.140 -0.510 -0.843
H 0.459 -0.889 -1.237

Structure: CS(=O)(=O)[C@@H]1C[C@H]2CCC[C@@H]1C2